Conformers, computed (gas phase, atoms numbered as in the SMILES, hydrogens last, machine-learned potential, ±0.1 kcal/mol):

N#Cc1oc(COB(O)O)nc1/C(N)=C(O)\N=N/c1cnno1

conformer: shape | relative energy (kcal/mol)
1: O4-C5-C6-O7 78°; C5-C6-O7-B8 106°; C6-O7-B8-O9 -178°; O7-B8-O9-H26 1°; O7-B8-O10-H27 180° | 0.00
2: O4-C5-C6-O7 93°; C5-C6-O7-B8 76°; C6-O7-B8-O9 -13°; O7-B8-O9-H26 -17°; O7-B8-O10-H27 -3°; hydrogen bond O9-H···N11 2.05 Å | 2.29
3: O4-C5-C6-O7 105°; C5-C6-O7-B8 76°; C6-O7-B8-O9 166°; O7-B8-O9-H26 -4°; O7-B8-O10-H27 -17°; hydrogen bond O10-H···N11 2.00 Å | 2.59
4: O4-C5-C6-O7 179°; C5-C6-O7-B8 76°; C6-O7-B8-O9 -174°; O7-B8-O9-H26 -177°; O7-B8-O10-H27 -179° | 5.78
5: O4-C5-C6-O7 48°; C5-C6-O7-B8 -93°; C6-O7-B8-O9 176°; O7-B8-O9-H26 180°; O7-B8-O10-H27 178° | 6.11

N#Cc1oc(COB(O)O)nc1/C(N)=C(O)\N=N\c1cnno1

1: O4-C5-C6-O7 31°; C5-C6-O7-B8 65°; C6-O7-B8-O9 0°; O7-B8-O9-H26 -179°; O7-B8-O10-H27 1°; hydrogen bond O16-H···N18 1.99 Å | 0.00
2: O4-C5-C6-O7 105°; C5-C6-O7-B8 77°; C6-O7-B8-O9 166°; O7-B8-O9-H26 -4°; O7-B8-O10-H27 -17°; hydrogen bond O10-H···N11 2.01 Å; hydrogen bond O16-H···N18 1.95 Å | 1.62
3: O4-C5-C6-O7 103°; C5-C6-O7-B8 76°; C6-O7-B8-O9 167°; O7-B8-O9-H26 -4°; O7-B8-O10-H27 -16°; hydrogen bond O10-H···N11 2.01 Å; hydrogen bond O16-H···N18 2.00 Å | 2.26
4: O4-C5-C6-O7 24°; C5-C6-O7-B8 66°; C6-O7-B8-O9 179°; O7-B8-O9-H26 179°; O7-B8-O10-H27 -180°; hydrogen bond O16-H···N18 1.94 Å | 3.06
5: O4-C5-C6-O7 91°; C5-C6-O7-B8 89°; C6-O7-B8-O9 -167°; O7-B8-O9-H26 174°; O7-B8-O10-H27 -173°; hydrogen bond O16-H···N18 2.02 Å | 4.08

N#Cc1occ(O[C@@H](F)C#Cn2cnnc2F)c1CCOB(O)O

1: C5-C6-O7-C8 47°; C6-O7-C8-F9 -73°; C6-C18-C19-C20 130°; C18-C19-C20-O21 -61°; C19-C20-O21-B22 127° | 0.00
2: C5-C6-O7-C8 41°; C6-O7-C8-F9 -71°; C6-C18-C19-C20 110°; C18-C19-C20-O21 -62°; C19-C20-O21-B22 176° | 0.27
3: C5-C6-O7-C8 56°; C6-O7-C8-F9 -73°; C6-C18-C19-C20 76°; C18-C19-C20-O21 61°; C19-C20-O21-B22 86°; hydrogen bond O23-H···N15 2.08 Å | 1.28
4: C5-C6-O7-C8 -24°; C6-O7-C8-F9 74°; C6-C18-C19-C20 -56°; C18-C19-C20-O21 -57°; C19-C20-O21-B22 108° | 4.26
5: C5-C6-O7-C8 -24°; C6-O7-C8-F9 71°; C6-C18-C19-C20 70°; C18-C19-C20-O21 -177°; C19-C20-O21-B22 179° | 5.96